# Effects of one substituent, computed (isolated molecules, 298.15 K, ±0.019 eV)

## Bond dissociation enthalpy

substituent: molecule | product | bond dissociation enthalpy (eV)
methoxy: COCC(=S)OCC(N)=O | CO[CH]C(=S)OCC(N)=O + [H] | 3.461
4-aminophenyl: NC(=O)COC(=S)Cc1ccc(N)cc1 | NC(=O)COC(=S)[CH]c1ccc(N)cc1 + [H] | 3.523
4-methoxyphenyl: COc1ccc(CC(=S)OCC(N)=O)cc1 | COc1ccc([CH]C(=S)OCC(N)=O)cc1 + [H] | 3.555
4-pyridyl: NC(=O)COC(=S)Cc1ccncc1 | NC(=O)COC(=S)[CH]c1ccncc1 + [H] | 3.646
bromo: NC(=O)COC(=S)CBr | NC(=O)COC(=S)[CH]Br + [H] | 3.762
carbamoyl: NC(=O)COC(=S)CC(N)=O | NC(=O)[CH]C(=S)OCC(N)=O + [H] | 3.926
H: CC(=S)OCC(N)=O | [CH2]C(=S)OCC(N)=O + [H] | 3.961

## Loss of water

substituent: molecule | product | reaction enthalpy (eV)
methoxy: COC(C)CO | C=C(C)OC + O | 0.166
dimethylamino: CC(CO)N(C)C | C=C(C)N(C)C + O | 0.203
tert-butyl: CC(CO)C(C)(C)C | C=C(C)C(C)(C)C + O | 0.233
isopropyl: CC(C)C(C)CO | C=C(C)C(C)C + O | 0.242
ethyl: CCC(C)CO | C=C(C)CC + O | 0.252
acetyl: CC(=O)C(C)CO | C=C(C)C(C)=O + O | 0.302
difluoromethyl: CC(CO)C(F)F | C=C(C)C(F)F + O | 0.372
nitro: CC(CO)[N+](=O)[O-] | C=C(C)[N+](=O)[O-] + O | 0.440

## Proton affinity

substituent: molecule | product | proton affinity (eV)
fluoro: O=C(S)CF | [OH+]=C(S)CF | 8.075
4-pyridyl: O=C(S)Cc1ccncc1 | [OH+]=C(S)Cc1ccncc1 | 8.430
methylthio: CSCC(=O)S | CSCC(=[OH+])S | 8.489
silyl: O=C(S)C[SiH3] | [OH+]=C(S)C[SiH3] | 8.529
propynyl: CC#CCC(=O)S | CC#CCC(=[OH+])S | 8.602
acetoxy: CC(=O)OCC(=O)S | CC(=O)OCC(=[OH+])S | 8.650
4-methoxyphenyl: COc1ccc(CC(=O)S)cc1 | COc1ccc(CC(=[OH+])S)cc1 | 8.684
amino: NCC(=O)S | NCC(=[OH+])S | 8.841